## Electron affinities of radicals, calculated (isolated molecules, 298.15 K, ±0.5 kcal/mol)

radical,anion,electron affinity (kcal/mol)
[S]c1cscc1C1CC1,[S-]c1cscc1C1CC1,53.0
[S]c1cscc1S,[S-]c1cscc1S,61.4
Cc1cccc([NH])c1F,Cc1cccc([NH-])c1F,40.3
[O]c1c(S)cccc1S,[O-]c1c(S)cccc1S,57.6
Oc1c([S])cccc1S,Oc1c([S-])cccc1S,64.8
[C]#Cc1cnco1,[C-]#Cc1cnco1,78.8